**Bond dissociation enthalpies, computed (gas phase, 298.15 K, ±0.5 kcal/mol)**

**C=CCOC=CC**

bond  radicals formed      bond dissociation enthalpy (kcal/mol)
C-H   [CH]=CCOC=CC + [H]   111.5
C-H   C=CCOC=[C]C + [H]    109.5
C-H   C=CCO[C]=CC + [H]    109.4
C-H   C=[C]COC=CC + [H]    109.1
C-C   [CH]=COCC=C + [CH3]  101.7
C-O   C=CC[O] + [CH]=CC    100.0
C-C   [CH]=C + [CH2]OC=CC  97.8
C-H   [CH2]C=COCC=C + [H]  85.8
C-H   C=C[CH]OC=CC + [H]   82.1
C-O   [CH2]C=C + CC=C[O]   46.1

**C=CCOC=CC(F)F**

bond  radicals formed          bond dissociation enthalpy (kcal/mol)
C-H   C=CCOC=[C]C(F)F + [H]    114.3
C-H   [CH]=CCOC=CC(F)F + [H]   111.0
C-H   C=CCO[C]=CC(F)F + [H]    109.7
C-H   C=[C]COC=CC(F)F + [H]    108.9
C-F   C=CCOC=C[CH]F + [F]      106.6
C-C   [CH]=COCC=C + F[CH]F     106.6
C-O   C=CC[O] + [CH]=CC(F)F    102.1
C-C   [CH]=C + [CH2]OC=CC(F)F  98.8
C-H   C=CCOC=C[C](F)F + [H]    94.4
C-H   C=C[CH]OC=CC(F)F + [H]   83.1
C-O   [CH2]C=C + [O]C=CC(F)F   52.4

**C=CCOC=CC1CCC1**

bond  radicals formed           bond dissociation enthalpy (kcal/mol)
C-H   [CH]=CCOC=CC1CCC1 + [H]   112.0
C-H   C=[C]COC=CC1CCC1 + [H]    110.0
C-H   C=CCOC=[C]C1CCC1 + [H]    109.7
C-H   C=CCO[C]=CC1CCC1 + [H]    109.3
C-C   [CH]=COCC=C + [CH]1CCC1   102.9
C-O   C=CC[O] + [CH]=CC1CCC1    100.6
C-H   C=CCOC=CC1[CH]CC1 + [H]   100.6
C-H   C=CCOC=CC1C[CH]C1 + [H]   100.3
C-C   [CH]=C + [CH2]OC=CC1CCC1  98.4
C-H   C=CCOC=C[C]1CCC1 + [H]    85.2
C-H   C=C[CH]OC=CC1CCC1 + [H]   82.0
C-O   [CH2]C=C + [O]C=CC1CCC1   46.7

**C=CCOC=CCC**

bond  radicals formed        bond dissociation enthalpy (kcal/mol)
C-H   [CH]=CCOC=CCC + [H]    111.6
C-H   C=CCO[C]=CCC + [H]     109.6
C-H   C=CCOC=[C]CC + [H]     109.6
C-H   C=[C]COC=CCC + [H]     109.3
C-H   [CH2]CC=COCC=C + [H]   101.5
C-C   [CH]=COCC=C + [CH2]C   100.7
C-O   C=CC[O] + [CH]=CCC     100.6
C-C   [CH]=C + [CH2]OC=CCC   98.1
C-H   C=CCOC=C[CH]C + [H]    84.9
C-H   C=C[CH]OC=CCC + [H]    81.7
C-C   [CH2]C=COCC=C + [CH3]  73.7
C-O   [CH2]C=C + CCC=C[O]    46.7

**C=CCOC=CCC(C)=O**

bond  radicals formed            bond dissociation enthalpy (kcal/mol)
C-H   [CH]=CCOC=CCC(C)=O + [H]   111.9
C-H   C=CCOC=[C]CC(C)=O + [H]    110.7
C-H   C=CCO[C]=CCC(C)=O + [H]    109.1
C-H   C=[C]COC=CCC(C)=O + [H]    108.9
C-O   C=CC[O] + [CH]=CCC(C)=O    100.7
C-C   [CH]=C + [CH2]OC=CCC(C)=O  98.0
C-H   [CH2]C(=O)CC=COCC=C + [H]  96.3
C-C   [CH]=COCC=C + [CH2]C(C)=O  95.7
C-C   C=CCOC=CC[C]=O + [CH3]     84.3
C-H   C=C[CH]OC=CCC(C)=O + [H]   81.5
C-H   C=CCOC=C[CH]C(C)=O + [H]   78.3
C-C   [CH2]C=COCC=C + C[C]=O     67.6
C-O   [CH2]C=C + CC(=O)CC=C[O]   46.8

**C=CCOC=CN**

bond  radicals formed      bond dissociation enthalpy (kcal/mol)
C-H   C=CCO[C]=CN + [H]    111.2
C-H   [CH]=CCOC=CN + [H]   111.2
C-H   C=[C]COC=CN + [H]    110.2
C-H   C=CCOC=[C]N + [H]    106.2
C-N   [CH]=COCC=C + [NH2]  101.0
C-O   C=CC[O] + [CH]=CN    99.9
C-C   [CH]=C + [CH2]OC=CN  97.3
N-H   C=CCOC=C[NH] + [H]   83.9
C-H   C=C[CH]OC=CN + [H]   81.0
C-O   [CH2]C=C + NC=C[O]   34.1

**C=CCOC=CN(C)C**

bond  radicals formed          bond dissociation enthalpy (kcal/mol)
C-H   [CH]=CCOC=CN(C)C + [H]   112.0
C-H   C=[C]COC=CN(C)C + [H]    110.0
C-H   C=CCO[C]=CN(C)C + [H]    108.8
C-H   C=CCOC=[C]N(C)C + [H]    103.5
C-C   [CH]=C + [CH2]OC=CN(C)C  97.3
C-O   C=CC[O] + [CH]=CN(C)C    96.4
C-N   [CH]=COCC=C + C[N]C      91.3
C-H   [CH2]N(C)C=COCC=C + [H]  91.2
C-H   C=C[CH]OC=CN(C)C + [H]   81.1
C-N   C=CCOC=C[N]C + [CH3]     62.0
C-O   [CH2]C=C + CN(C)C=C[O]   32.9

**C=CCOC=CO**

bond  radicals formed      bond dissociation enthalpy (kcal/mol)
C-H   C=CCOC=[C]O + [H]    112.7
C-H   [CH]=CCOC=CO + [H]   111.7
C-H   C=CCO[C]=CO + [H]    111.7
C-H   C=[C]COC=CO + [H]    108.5
C-O   [CH]=COCC=C + [OH]   108.2
C-O   C=CC[O] + [CH]=CO    99.8
C-C   [CH]=C + [CH2]OC=CO  97.6
C-H   C=C[CH]OC=CO + [H]   81.4
O-H   C=CCOC=C[O] + [H]    77.7
C-O   [CH2]C=C + [O]C=CO   36.9